Reaction enthalpies from bond strengths (computed, isolated molecules, 298.15 K, bond dissociation enthalpies in kJ/mol, ±2 kJ/mol)

CC(=O)Oc1ccnc(CN)c1 + CCl -> CCc1cc(OC(C)=O)ccn1 + NCl; broken C-N in CC(=O)Oc1ccnc(CN)c1 315, C-Cl in CCl 350; formed C-C in CCc1cc(OC(C)=O)ccn1 332, N-Cl in NCl 256; ΔH 665 - 588 = 77 kJ/mol